Deprotonation enthalpies, computed (isolated molecules, 298.15 K, ±0.5 kcal/mol)

OC1CC2SCNC2O1:

{"ion_formed": "[O-]C1CC2SCNC2O1", "atom": "O", "deprotonation_enthalpy_kcal_per_mol": 355.9}

OC1CCC(C(F)F)N1:

{"ion_formed": "[O-]C1CCC(C(F)F)N1", "atom": "O", "deprotonation_enthalpy_kcal_per_mol": 361.7}
{"ion_formed": "OC1CCC(C(F)F)[N-]1", "atom": "N", "deprotonation_enthalpy_kcal_per_mol": 370.8}